## Geometry, computed (isolated molecules, Å, at the energy minimum)

### CN[C@@H]1C[C@@H]2NC[C@@H]3CCCC[C@H]3[C@H]21, C12H22N2

36
CN[C@@H]1C[C@@H]2NC[C@@H]3CCCC[C@H]3[C@H]21 C12H22N2
H 1.989 -1.188 -2.783
N -0.802 -2.290 1.275
N -2.372 2.068 1.337
C 2.433 -1.392 -0.697
H -2.729 -0.447 2.268
H -1.777 4.067 1.463
C 0.593 0.848 -1.362
H 2.666 1.382 -1.295
C -2.086 0.844 0.636
C -1.494 -1.188 0.634
C 0.579 0.138 -0.016
C 2.009 0.790 -1.940
C -1.546 3.176 0.884
C -2.735 -0.454 1.178
H 1.355 0.606 0.601
H -0.476 0.181 1.851
H 0.377 -1.734 -1.041
H 0.274 1.887 -1.256
H -2.333 0.983 -0.420
C 0.660 -2.170 1.021
H -0.113 0.364 -2.045
C 0.990 -1.336 -0.222
C -0.719 0.110 0.784
H -0.468 2.980 0.959
H -2.228 1.919 2.328
H 1.074 -3.174 0.924
C 2.553 -0.638 -2.024
H 1.137 -1.714 1.894
H 3.088 -0.939 0.054
H -3.718 -0.733 0.808
H 2.760 -2.427 -0.826
H 3.591 -0.617 -2.358
H 2.038 1.254 -2.927
H -1.774 3.386 -0.161
H -1.673 -1.368 -0.434
H -1.126 -3.174 0.907

Rotational constants (GHz): 0.994, 0.546, 0.385

### CN[C@@H]1C[C@@H]2NC[C@H]3CCCC[C@H]3[C@H]21, C12H22N2

36
CN[C@@H]1C[C@@H]2NC[C@H]3CCCC[C@H]3[C@H]21 C12H22N2
H 4.301 1.214 0.677
H -4.436 -0.547 -1.842
H 3.554 -0.314 0.262
H -3.398 0.965 -0.180
H -3.550 0.399 -3.044
H -4.790 1.178 -2.065
H -1.496 0.269 1.054
C 1.068 0.240 1.543
C 0.398 0.815 0.266
N -2.975 0.831 -1.090
C 1.296 0.721 -0.964
H 1.790 -1.665 0.802
C -0.730 -1.461 0.168
H 2.504 2.441 -0.510
H 0.445 0.544 2.390
H -0.055 -1.750 -0.652
H -2.406 -2.403 -1.033
C -0.901 0.048 0.159
C -2.166 -1.576 -0.368
H -0.126 -2.917 1.470
C -1.920 -0.141 -0.973
C 2.465 0.832 1.738
H 1.457 -0.325 -1.240
H -2.896 -1.512 0.441
H 1.529 -1.600 2.546
N -0.226 -1.909 1.448
H 3.280 1.300 -1.596
C 3.339 0.733 0.490
H 2.957 0.352 2.587
H -1.430 -0.238 -1.945
C 2.649 1.375 -0.709
H 0.794 1.195 -1.811
H 2.356 1.890 1.996
C 1.110 -1.299 1.585
H 0.206 1.878 0.450
C -3.994 0.436 -2.050

Rotational constants (GHz): 1.262, 0.447, 0.369

### CN[C@@H]1C[C@@H]2OCCCCC[C@@H]2N1C=O, C11H20N2O2

35
CN[C@@H]1C[C@@H]2OCCCCC[C@@H]2N1C=O C11H20N2O2
C 1.057 0.472 1.873
H -0.384 2.560 0.120
C 0.079 -0.282 -1.894
C -1.958 -1.791 -1.342
H 0.597 -0.796 -1.083
H -2.820 0.081 -0.686
N 1.119 1.201 0.591
O -1.376 -0.593 0.645
C -0.377 0.764 2.306
H 3.386 -0.876 1.906
H -1.344 1.359 -1.772
H -3.261 -1.311 0.306
C 2.198 1.927 0.219
H -0.754 0.027 3.010
H -0.426 1.757 2.752
C -2.445 -0.852 -0.259
C -1.080 -1.141 -2.407
H -1.409 -2.596 -0.847
H -2.110 1.286 1.073
H 1.799 0.905 2.546
H 3.086 1.715 0.834
N 1.305 -0.945 1.805
H 0.562 -1.387 1.279
H 0.805 -0.189 -2.703
H -1.704 -0.523 -3.060
H -2.824 -2.252 -1.822
H 2.720 -2.366 1.248
C -1.155 0.760 0.996
C -0.320 1.141 -1.458
C -0.206 1.483 0.026
H 2.776 -0.906 0.245
C 2.608 -1.285 1.260
H -0.678 -1.936 -3.039
H 0.314 1.860 -1.972
O 2.217 2.730 -0.697

Rotational constants (GHz): 0.816, 0.525, 0.456

### CN[C@@H]1C[C@H]2OCCCCC[C@H]2N1C=O, C11H20N2O2

35
CN[C@@H]1C[C@H]2OCCCCC[C@H]2N1C=O C11H20N2O2
C -0.206 3.284 0.171
H 3.007 -3.473 0.021
H 1.683 2.241 0.200
N 1.208 -3.113 -0.949
H 1.672 0.116 -0.248
H -2.233 1.173 2.094
H -2.821 2.201 0.809
C -0.792 2.576 1.393
C 2.310 -2.651 -0.122
H 2.847 -1.849 -0.629
O -1.080 -3.737 0.878
H -2.530 -0.229 0.220
C 0.682 0.169 -0.711
H -0.258 -0.540 -2.477
C -1.002 -2.529 1.032
H -0.027 -0.048 1.349
H 1.408 3.232 -1.237
C -0.389 -0.235 0.336
O 0.505 1.435 -1.296
N -0.468 -1.679 0.134
H 0.016 2.055 1.916
C 0.535 -0.878 -1.810
C 0.125 -2.176 -1.123
H -0.647 -2.704 -1.680
C 0.928 2.553 -0.531
H 0.814 -3.954 -0.546
C -1.720 0.495 0.126
H -1.364 -2.028 1.944
H -1.757 0.886 -0.891
C -1.956 1.619 1.135
H 1.442 -1.003 -2.396
H -1.151 3.330 2.096
H -0.987 3.503 -0.561
H 0.203 4.247 0.486
H 2.001 -2.289 0.867

Rotational constants (GHz): 1.052, 0.425, 0.343

### CN[C@@H]1CC[C@@H](B(O)O)CO1, C6H14BNO3

25
CN[C@@H]1CC[C@@H](B(O)O)CO1 C6H14BNO3
C 1.030 0.678 0.401
H 1.599 0.597 -0.537
H 2.269 -2.854 0.343
C 0.930 -0.695 1.063
C -2.068 2.396 -1.716
O -0.245 1.231 0.133
O 3.188 -0.608 2.316
H -1.528 3.104 -1.084
H 2.804 0.194 2.668
H -2.789 1.135 -0.279
H 1.542 1.401 1.036
H -0.398 0.365 -1.722
C -1.221 -0.949 -0.225
H 0.666 -1.802 -0.768
H 0.370 -0.546 1.995
H -1.525 2.291 -2.655
C -0.991 0.437 -0.798
H -0.080 -2.570 0.628
O 2.870 -2.420 0.947
B 2.363 -1.261 1.449
H -1.850 -0.847 0.664
N -2.221 1.077 -1.114
C 0.103 -1.605 0.152
H -3.052 2.799 -1.943
H -1.766 -1.547 -0.954

Rotational constants (GHz): 2.736, 0.531, 0.471

### CN[C@@H]1CC[C@@H](C#N)[C@@](C)(C#N)NC1, C10H16N4

30
CN[C@@H]1CC[C@@H](C#N)[C@@](C)(C#N)NC1 C10H16N4
C -1.422 -0.520 1.050
N -0.219 -2.370 3.744
C 2.345 -1.547 1.101
H 2.703 -0.521 1.179
C -0.033 -0.869 1.603
H -2.513 1.127 0.230
H 2.990 -2.089 0.415
H 2.386 -2.013 2.084
H 1.302 0.934 -1.660
C 0.464 -2.918 0.327
C 0.758 0.567 -0.789
H -1.175 2.141 -3.294
N 0.892 -0.885 -0.754
H -1.736 -1.290 0.341
H -1.181 0.443 -1.658
H -1.092 1.599 1.145
H 0.457 0.054 1.924
N -0.706 2.463 -1.231
C -0.503 2.721 -2.650
C 0.917 -1.532 0.555
H -0.661 3.779 -2.846
H 0.195 -1.314 -1.347
H 1.246 1.010 0.080
N 0.084 -3.988 0.114
C -0.692 1.051 -0.875
H 0.520 2.486 -2.934
H -2.137 -0.547 1.871
C -1.469 0.870 0.421
H -1.589 2.866 -0.946
C -0.133 -1.710 2.799

Rotational constants (GHz): 1.243, 0.435, 0.385